**Conformers (calculated, gas phase, atoms numbered as in the SMILES, hydrogens last, machine-learned potential, ±0.4 kJ/mol)**

**CC(C)(CCl)[C@H]1OC[C@H](CCO)[C@H]1F**

| conformer | shape | relative energy (kJ/mol) |
| --- | --- | --- |
| 1 | C1-C2-C4-Cl5 -176°; C1-C2-C6-O7 -52°; C8-C9-C10-C11 -61°; C9-C10-C11-O12 67°; C10-C11-O12-H31 -67°; hydrogen bond O12-H···O7 1.90 Å | 0.0 |
| 2 | C1-C2-C4-Cl5 -177°; C1-C2-C6-O7 -53°; C8-C9-C10-C11 167°; C9-C10-C11-O12 63°; C10-C11-O12-H31 -73° | 2.1 |
| 3 | C1-C2-C4-Cl5 -57°; C1-C2-C6-O7 -176°; C8-C9-C10-C11 90°; C9-C10-C11-O12 -61°; C10-C11-O12-H31 180° | 6.3 |
| 4 | C1-C2-C4-Cl5 -59°; C1-C2-C6-O7 -175°; C8-C9-C10-C11 -49°; C9-C10-C11-O12 -55°; C10-C11-O12-H31 179° | 6.8 |
| 5 | C1-C2-C4-Cl5 60°; C1-C2-C6-O7 67°; C8-C9-C10-C11 78°; C9-C10-C11-O12 61°; C10-C11-O12-H31 69° | 8.9 |

**CC(C)(CCl)[C@H]1OC[C@@H](CCO)[C@@H]1F**

| conformer | shape | relative energy (kJ/mol) |
| --- | --- | --- |
| 1 | C1-C2-C4-Cl5 -59°; C1-C2-C6-O7 -179°; C8-C9-C10-C11 171°; C9-C10-C11-O12 55°; C10-C11-O12-H31 -81° | 0.0 |
| 2 | C1-C2-C4-Cl5 178°; C1-C2-C6-O7 -62°; C8-C9-C10-C11 -178°; C9-C10-C11-O12 -76°; C10-C11-O12-H31 180° | 3.9 |
| 3 | C1-C2-C4-Cl5 175°; C1-C2-C6-O7 69°; C8-C9-C10-C11 -73°; C9-C10-C11-O12 63°; C10-C11-O12-H31 178° | 4.0 |
| 4 | C1-C2-C4-Cl5 61°; C1-C2-C6-O7 -58°; C8-C9-C10-C11 -73°; C9-C10-C11-O12 63°; C10-C11-O12-H31 177° | 5.1 |
| 5 | C1-C2-C4-Cl5 176°; C1-C2-C6-O7 -62°; C8-C9-C10-C11 171°; C9-C10-C11-O12 55°; C10-C11-O12-H31 -81° | 5.6 |

**CC(C)(CCl)N1CCCc2ncccc21**

| conformer | shape | relative energy (kJ/mol) |
| --- | --- | --- |
| 1 | C1-C2-C4-Cl5 -62°; C1-C2-N6-C7 -34° | 0.0 |
| 2 | C1-C2-C4-Cl5 69°; C1-C2-N6-C7 -23° | 2.9 |
| 3 | C1-C2-C4-Cl5 -177°; C1-C2-N6-C7 -52° | 3.8 |
| 4 | C1-C2-C4-Cl5 -58°; C1-C2-N6-C7 -65° | 4.6 |
| 5 | C1-C2-C4-Cl5 -60°; C1-C2-N6-C7 -174° | 6.3 |